Computed conformers of C[Si](C)(C)[C@H]1CCCSC1 (isolated molecules, atoms numbered as in the SMILES, hydrogens last, ±0.4 kJ/mol)

conformer	shape	energy above the lowest (kJ/mol)
1	C1-Si2-C5-C6 -62°; Si2 on C5 equatorial	0.0
2	C1-Si2-C5-C6 66°	19.8
3	C1-Si2-C5-C6 171°	23.5